**Enthalpies of isomers, calculated (isolated molecules, 298.15 K)**

**C9H15NO2 (±0.9 kJ/mol)**

{"isomer": "NC(=O)[C@@H]1CCC=C[C@@H]1CCO", "relative_enthalpy_kj_per_mol": 12.2}
{"isomer": "NC(=O)[C@@H]1CCC=C[C@H]1CCO", "relative_enthalpy_kj_per_mol": 0.0}

**C15H22 (±1 kJ/mol)**

{"isomer": "CC(C)(C)[C@@H]1CC[C@@H](c2ccccc2)C1", "relative_enthalpy_kj_per_mol": 0.4}
{"isomer": "CC(C)(C)[C@@H]1CC[C@H](c2ccccc2)C1", "relative_enthalpy_kj_per_mol": 0.0}

**C11H20S (±0.9 kJ/mol)**

{"isomer": "C=C[C@@H](S/C=C/CC)C(C)(C)C", "relative_enthalpy_kj_per_mol": 1.3}
{"isomer": "C=C[C@@H](S/C=C\\CC)C(C)(C)C", "relative_enthalpy_kj_per_mol": 0.0}

**C8H9F3 (±2 kJ/mol)**

{"isomer": "FC(F)(F)[C@@H]1C=C1C1CCC1", "relative_enthalpy_kj_per_mol": 224.5}
{"isomer": "C#CC[C@@H]1CC[C@H]1C(F)(F)F", "relative_enthalpy_kj_per_mol": 151.0}
{"isomer": "CC#C[C@@H]1CC[C@H]1C(F)(F)F", "relative_enthalpy_kj_per_mol": 140.3}
{"isomer": "C=CC[C@@H]1C=C(C(F)(F)F)C1", "relative_enthalpy_kj_per_mol": 135.6}
{"isomer": "C=C/C=C/[C@@H]1C[C@H]1C(F)(F)F", "relative_enthalpy_kj_per_mol": 103.0}
{"isomer": "C=C(C)C1=C[C@@H](C(F)(F)F)C1", "relative_enthalpy_kj_per_mol": 86.9}
{"isomer": "C#C[C@@H]1CC[C@@H](C(F)(F)F)C1", "relative_enthalpy_kj_per_mol": 77.4}
{"isomer": "FC(F)(F)C1=C[C@@H]2CC[C@H]1C2", "relative_enthalpy_kj_per_mol": 0.0}

**C3H6ClNS (±0.7 kJ/mol)**

{"isomer": "SC/N=C\\CCl", "relative_enthalpy_kj_per_mol": 13.6}
{"isomer": "SC/N=C/CCl", "relative_enthalpy_kj_per_mol": 0.0}

**C9H16OS (±0.9 kJ/mol)**

{"isomer": "C1CC[C@@H]2CCCS[C@H]2OC1", "relative_enthalpy_kj_per_mol": 6.8}
{"isomer": "C1CC[C@@H]2CCCS[C@@H]2OC1", "relative_enthalpy_kj_per_mol": 0.0}

**C11H13NO (±1 kJ/mol)**

{"isomer": "Cc1ccc([C@@H]2NC(=O)[C@@H]2C)cc1", "relative_enthalpy_kj_per_mol": 1.2}
{"isomer": "Cc1ccc([C@@H]2NC(=O)[C@H]2C)cc1", "relative_enthalpy_kj_per_mol": 0.0}

**C11H11ClO2 (±1 kJ/mol)**

{"isomer": "O=C1[C@@H](Cl)CC[C@H]1Oc1ccccc1", "relative_enthalpy_kj_per_mol": 2.7}
{"isomer": "O=C1[C@@H](Oc2ccccc2)CC[C@@H]1Cl", "relative_enthalpy_kj_per_mol": 0.0}